Geometry (calculated, isolated molecules, Å, at the energy minimum):

28
C9H13N3O2S
N -3.964 -0.777 -1.502
C 2.010 -1.004 -0.639
C -2.498 0.485 -0.338
H 1.221 0.408 2.850
H -3.642 1.275 -2.040
H 2.785 -0.275 1.256
H -1.912 -1.105 0.913
C 3.014 1.298 -0.120
C -3.428 -1.495 -0.538
C 0.119 1.380 -0.113
H -0.082 1.322 2.445
H 2.797 -1.753 -0.613
C 2.250 0.102 0.380
H 0.697 -2.626 0.073
C 0.833 0.456 0.878
N 0.855 1.058 2.166
S -1.587 1.801 0.337
O 0.206 -0.838 0.914
C 0.644 -1.583 -0.229
H 0.117 0.955 -1.116
N -2.555 -0.779 0.208
H -0.090 -1.489 -1.033
H 1.987 -0.588 -1.644
C -3.388 0.461 -1.384
O 3.427 1.417 -1.248
H 3.174 2.092 0.629
H 0.647 2.333 -0.151
H -3.638 -2.533 -0.343

Structure: N[C@]1(CSc2cnc[nH]2)OCC[C@H]1C=O

28
C9H13N3O2S
H 2.146 4.201 1.002
H 0.835 0.726 -2.180
H 0.529 0.504 2.059
C 0.632 0.708 -1.109
H -2.189 -0.007 0.670
H -0.169 1.413 -0.892
H 0.096 2.146 3.995
H -2.995 -1.781 -0.814
H 1.062 -2.540 -0.623
H -1.873 -1.455 1.647
S 2.150 1.302 -0.308
O -0.243 -0.734 0.654
N 0.875 1.450 2.134
C 1.667 3.393 1.528
H -1.507 -0.253 -1.958
C -1.948 -1.801 -0.521
C 1.530 2.093 1.109
C -1.652 -0.961 0.705
N 1.106 3.561 2.769
C 0.629 2.378 3.089
C -1.034 -1.150 -1.546
C 0.207 -0.707 -0.722
C -0.634 -2.026 -2.707
H -1.654 -2.838 -0.364
O -0.962 -3.182 -2.813
H 2.107 -1.294 -0.400
H -0.011 -1.542 -3.476
N 1.301 -1.605 -0.928

Structure: N[C@]1(CSc2cnc[nH]2)OCC[C@@H]1C=O